Computed bonds broken and formed (isolated molecules, 298.15 K, bond dissociation enthalpies in kJ/mol, ±2 kJ/mol)

C#Cc1cocc1Br + [H][H] -> C#Cc1ccoc1 + Br
Broken: C-Br in C#Cc1cocc1Br 363.6, H-H in [H][H] 435.4
Formed: C-H in C#Cc1ccoc1 506.4, Br-H in Br 364.7
ΔH = 799.0 - 871.1 = -72.1 kJ/mol

C#Cc1cocc1C#N + OO -> N#CO + C#Cc1cocc1O
Broken: C-C in C#Cc1cocc1C#N 586.3, O-O in OO 209.5
Formed: C-O in N#CO 491.9, C-O in C#Cc1cocc1O 483.6
ΔH = 795.8 - 975.5 = -179.7 kJ/mol